Computed positions (Å), molecules relaxed and distorted. Atoms in the order of the SMILES, hydrogens last

C#CCCN(C)/C=C/P(C)C

Relaxed:
C1: at (-3.241, -1.675, -4.004)
C2: at (-2.732, -1.158, -3.042)
C3: at (-2.067, -0.516, -1.913)
C4: at (-0.735, 0.122, -2.333)
N5: at (-0.046, 0.773, -1.238)
C6: at (-0.633, 1.994, -0.735)
C7: at (0.612, -0.038, -0.346)
C8: at (0.895, 0.228, 0.946)
P9: at (1.865, -0.945, 1.904)
C10: at (0.831, -1.053, 3.421)
C11: at (3.174, 0.166, 2.565)
H12: at (-3.705, -2.135, -4.840)
H13: at (-2.723, 0.247, -1.491)
H14: at (-1.879, -1.250, -1.127)
H15: at (-0.914, 0.853, -3.121)
H16: at (-0.081, -0.647, -2.743)
H17: at (-1.058, 2.551, -1.567)
H18: at (0.140, 2.602, -0.268)
H19: at (-1.416, 1.811, 0.010)
H20: at (0.949, -0.975, -0.776)
H21: at (0.552, 1.149, 1.409)
H22: at (0.578, -0.065, 3.809)
H23: at (-0.088, -1.593, 3.196)
H24: at (1.372, -1.606, 4.191)
H25: at (2.749, 1.065, 3.017)
H26: at (3.843, 0.459, 1.758)
H27: at (3.757, -0.364, 3.317)

4.531 eV higher:
C1: at (-3.311, -1.687, -4.013)
C2: at (-2.676, -1.210, -3.168)
C3: at (-1.864, -0.494, -1.925)
C4: at (-0.692, 0.046, -2.351)
N5: at (-0.127, 0.635, -1.156)
C6: at (-0.552, 1.963, -0.846)
C7: at (0.524, -0.117, -0.380)
C8: at (0.884, 0.156, 0.821)
P9: at (1.728, -0.985, 1.896)
C10: at (0.728, -0.969, 3.410)
C11: at (3.087, 0.097, 2.544)
H12: at (-3.578, -2.134, -4.960)
H13: at (-2.682, 0.368, -1.480)
H14: at (-1.893, -1.259, -1.124)
H15: at (-0.939, 0.912, -3.146)
H16: at (0.013, -0.671, -2.749)
H17: at (-0.974, 2.453, -1.645)
H18: at (0.098, 2.682, -0.312)
H19: at (-1.416, 1.828, 0.096)
H20: at (0.782, -0.931, -0.846)
H21: at (0.410, 1.190, 1.384)
H22: at (0.499, 0.058, 3.776)
H23: at (-0.092, -1.656, 3.256)
H24: at (1.360, -1.466, 4.110)
H25: at (2.889, 1.022, 3.004)
H26: at (3.932, 0.590, 1.739)
H27: at (3.759, -0.360, 3.316)

C#CC[C@@H]1C=C[C@H](B(O)O)C=C1

0.374 eV higher:
C1: at (-2.359, 0.759, 1.530)
C2: at (-1.213, 0.896, 1.818)
C3: at (0.145, 1.186, 2.201)
C4: at (1.231, 0.662, 1.170)
C5: at (1.061, 1.368, -0.200)
C6: at (0.843, 0.706, -1.323)
C7: at (0.614, -0.740, -1.467)
B8: at (-0.848, -1.040, -1.952)
O9: at (-1.032, -1.718, -3.148)
O10: at (-1.910, -0.721, -1.198)
C11: at (0.966, -1.480, -0.132)
C12: at (1.142, -0.838, 0.992)
H13: at (-3.386, 0.618, 1.310)
H14: at (0.390, 0.675, 3.141)
H15: at (0.322, 2.220, 2.338)
H16: at (2.204, 0.934, 1.600)
H17: at (1.131, 2.459, -0.145)
H18: at (0.747, 1.326, -2.255)
H19: at (1.338, -1.163, -2.229)
H20: at (-1.956, -1.859, -3.301)
H21: at (-1.716, -0.270, -0.374)
H22: at (0.933, -2.554, -0.188)
H23: at (1.379, -1.392, 1.906)

Relaxed:
C1: at (-2.368, 0.740, 1.521)
C2: at (-1.209, 0.919, 1.801)
C3: at (0.182, 1.161, 2.181)
C4: at (1.213, 0.655, 1.149)
C5: at (1.070, 1.358, -0.168)
C6: at (0.837, 0.734, -1.324)
C7: at (0.649, -0.748, -1.456)
B8: at (-0.838, -1.065, -1.933)
O9: at (-1.020, -1.718, -3.114)
O10: at (-1.929, -0.710, -1.207)
C11: at (0.927, -1.457, -0.163)
C12: at (1.159, -0.835, 0.995)
H13: at (-3.390, 0.582, 1.276)
H14: at (0.372, 0.676, 3.140)
H15: at (0.321, 2.233, 2.330)
H16: at (2.187, 0.922, 1.576)
H17: at (1.177, 2.437, -0.159)
H18: at (0.758, 1.322, -2.231)
H19: at (1.317, -1.133, -2.233)
H20: at (-1.952, -1.853, -3.300)
H21: at (-1.709, -0.255, -0.385)
H22: at (0.917, -2.540, -0.184)
H23: at (1.331, -1.423, 1.889)

N/C=C\OCCCl

2.556 eV higher:
N1: at (0.034, 1.782, 1.591)
C2: at (-1.113, 1.351, 0.756)
C3: at (-1.021, 0.812, -0.435)
O4: at (0.268, 0.607, -0.900)
C5: at (0.614, -0.638, -1.491)
C6: at (0.643, -1.771, -0.360)
Cl7: at (2.070, -1.460, 0.780)
H8: at (-0.316, 1.654, 2.784)
H9: at (0.750, 1.351, 1.258)
H10: at (-2.167, 1.532, 1.199)
H11: at (-1.895, 0.462, -0.925)
H12: at (1.540, -0.585, -1.953)
H13: at (-0.312, -0.958, -2.214)
H14: at (-0.393, -1.906, 0.276)
H15: at (0.696, -2.651, -0.893)

Relaxed:
N1: at (0.013, 1.813, 1.625)
C2: at (-1.060, 1.362, 0.865)
C3: at (-0.935, 0.797, -0.338)
O4: at (0.319, 0.626, -0.883)
C5: at (0.534, -0.667, -1.406)
C6: at (0.597, -1.729, -0.333)
Cl7: at (1.950, -1.436, 0.792)
H8: at (-0.122, 1.729, 2.619)
H9: at (0.891, 1.410, 1.335)
H10: at (-2.049, 1.568, 1.250)
H11: at (-1.782, 0.525, -0.955)
H12: at (1.472, -0.622, -1.954)
H13: at (-0.272, -0.933, -2.102)
H14: at (-0.312, -1.735, 0.263)
H15: at (0.753, -2.709, -0.777)

C=C[C@H](OC/C=C/[C@@H]1CO1)C1CC1

Relaxed:
C1: at (-1.666, 3.109, -1.661)
C2: at (-1.080, 2.523, -0.618)
C3: at (0.186, 1.723, -0.713)
O4: at (-0.006, 0.407, -0.218)
C5: at (-0.789, -0.397, -1.070)
C6: at (-0.948, -1.759, -0.486)
C7: at (-0.433, -2.145, 0.680)
C8: at (-0.609, -3.509, 1.224)
C9: at (0.041, -4.673, 0.609)
O10: at (-1.356, -4.431, 0.432)
C11: at (1.286, 2.364, 0.099)
C12: at (1.405, 2.073, 1.567)
C13: at (2.438, 1.550, 0.605)
H14: at (-2.565, 3.699, -1.549)
H15: at (-1.253, 3.015, -2.657)
H16: at (-1.498, 2.615, 0.378)
H17: at (0.498, 1.670, -1.766)
H18: at (-0.312, -0.469, -2.057)
H19: at (-1.776, 0.056, -1.228)
H20: at (-1.535, -2.464, -1.063)
H21: at (0.142, -1.449, 1.277)
H22: at (-0.825, -3.570, 2.285)
H23: at (0.282, -5.540, 1.213)
H24: at (0.643, -4.514, -0.276)
H25: at (1.503, 3.377, -0.211)
H26: at (0.718, 1.352, 1.981)
H27: at (1.680, 2.886, 2.221)
H28: at (3.416, 2.008, 0.604)
H29: at (2.416, 0.491, 0.398)

0.154 eV higher:
C1: at (-1.666, 3.109, -1.661)
C2: at (-1.080, 2.523, -0.618)
C3: at (0.186, 1.723, -0.713)
O4: at (-0.006, 0.407, -0.218)
C5: at (-0.789, -0.397, -1.070)
C6: at (-0.948, -1.759, -0.486)
C7: at (-0.433, -2.145, 0.680)
C8: at (-0.609, -3.509, 1.224)
C9: at (0.041, -4.673, 0.609)
O10: at (-1.356, -4.431, 0.432)
C11: at (1.286, 2.364, 0.099)
C12: at (1.405, 2.073, 1.567)
C13: at (2.438, 1.550, 0.605)
H14: at (-2.494, 3.651, -1.558)
H15: at (-1.253, 3.015, -2.657)
H16: at (-1.498, 2.615, 0.378)
H17: at (0.498, 1.670, -1.766)
H18: at (-0.312, -0.469, -2.057)
H19: at (-1.776, 0.056, -1.228)
H20: at (-1.535, -2.464, -1.063)
H21: at (0.142, -1.449, 1.277)
H22: at (-0.825, -3.570, 2.285)
H23: at (0.282, -5.540, 1.213)
H24: at (0.643, -4.514, -0.276)
H25: at (1.503, 3.377, -0.211)
H26: at (0.718, 1.352, 1.981)
H27: at (1.680, 2.886, 2.221)
H28: at (3.416, 2.008, 0.604)
H29: at (2.416, 0.491, 0.398)